Calculated electron affinities of radicals (isolated molecules, 298.15 K, ±0.5 kcal/mol)

radical: anion | electron affinity (kcal/mol)
FC(F)(F)c1csc([S])n1: FC(F)(F)c1csc([S-])n1 | 73.9